Conformers, computed (gas phase, atoms numbered as in the SMILES, hydrogens last, machine-learned potential, ±0.1 kcal/mol)

**C=C(C)C[C@H](O)[C@@H](O)CC(C)=O**

conformer: shape | energy above the lowest (kcal/mol)
- 1: C1-C2-C4-C5 117°; C2-C4-C5-O6 76°; C4-C5-O6-H21 -169°; C4-C5-C7-O8 177°; C5-C7-O8-H23 -174°; hydrogen bond O6-H···O8 2.14 Å; hydrogen bond O8-H···O12 2.04 Å | 0.00
- 2: C1-C2-C4-C5 98°; C2-C4-C5-O6 -62°; C4-C5-O6-H21 47°; C4-C5-C7-O8 177°; C5-C7-O8-H23 -45°; hydrogen bond O8-H···O6 2.15 Å | 0.42
- 3: C1-C2-C4-C5 124°; C2-C4-C5-O6 -49°; C4-C5-O6-H21 -52°; C4-C5-C7-O8 57°; C5-C7-O8-H23 100°; hydrogen bond O8-H···O12 1.88 Å | 1.20
- 4: C1-C2-C4-C5 -17°; C2-C4-C5-O6 -61°; C4-C5-O6-H21 43°; C4-C5-C7-O8 64°; C5-C7-O8-H23 46°; hydrogen bond O8-H···O6 2.19 Å | 1.91
- 5: C1-C2-C4-C5 11°; C2-C4-C5-O6 -151°; C4-C5-O6-H21 -166°; C4-C5-C7-O8 174°; C5-C7-O8-H23 -172°; hydrogen bond O6-H···O8 2.13 Å; hydrogen bond O8-H···O12 2.06 Å | 2.02

**OCC[C@]12CCC[C@]13NCSC[C@]3(C(F)F)CNCC[C@H]2C(F)F**

- 1: H25-O1-C2-C3 172°; O1-C2-C3-C4 141°; C2-C3-C4-C5 174°; C12-C13-C14-F15 46°; C20-C21-C22-F23 -63° | 0.00
- 2: H25-O1-C2-C3 179°; O1-C2-C3-C4 -56°; C2-C3-C4-C5 -44°; C12-C13-C14-F15 -176°; C20-C21-C22-F23 -50° | 1.27
- 3: H25-O1-C2-C3 66°; O1-C2-C3-C4 -80°; C2-C3-C4-C5 161°; C12-C13-C14-F15 -164°; C20-C21-C22-F23 -43°; hydrogen bond O1-H···N9 1.89 Å | 1.51
- 4: H25-O1-C2-C3 -74°; O1-C2-C3-C4 39°; C2-C3-C4-C5 171°; C12-C13-C14-F15 -174°; C20-C21-C22-F23 67°; hydrogen bond O1-H···N9 2.23 Å | 1.98
- 5: H25-O1-C2-C3 -179°; O1-C2-C3-C4 67°; C2-C3-C4-C5 2°; C12-C13-C14-F15 -39°; C20-C21-C22-F23 -60°; hydrogen bond N9-H···O1 1.97 Å | 2.26

**COCCCCS(C)(=O)=O**

- 1: C1-O2-C3-C4 -180°; O2-C3-C4-C5 62°; C3-C4-C5-C6 -178°; C4-C5-C6-S7 -175°; C5-C6-S7-C8 -65° | 0.00
- 2: C1-O2-C3-C4 178°; O2-C3-C4-C5 52°; C3-C4-C5-C6 56°; C4-C5-C6-S7 172°; C5-C6-S7-C8 64° | 0.05
- 3: C1-O2-C3-C4 179°; O2-C3-C4-C5 52°; C3-C4-C5-C6 53°; C4-C5-C6-S7 62°; C5-C6-S7-C8 55° | 0.26
- 4: C1-O2-C3-C4 179°; O2-C3-C4-C5 -65°; C3-C4-C5-C6 178°; C4-C5-C6-S7 176°; C5-C6-S7-C8 180° | 0.49
- 5: C1-O2-C3-C4 179°; O2-C3-C4-C5 59°; C3-C4-C5-C6 178°; C4-C5-C6-S7 -81°; C5-C6-S7-C8 -72° | 0.73

**O=S(=O)(c1ccc2cccnc2c1)c1ccon1**

- 1: O1-S2-C4-C5 168°; O1-S2-C14-C15 -1° | 0.00
- 2: O1-S2-C4-C5 160°; O1-S2-C14-C15 -44° | 0.22
- 3: O1-S2-C4-C5 162°; O1-S2-C14-C15 -62° | 0.23
- 4: O1-S2-C4-C5 -163°; O1-S2-C14-C15 101° | 0.46

**CO[C@](N)(OCCNC(C)=O)c1oc(F)nc1N**

- 1: C1-O2-C3-N4 -177°; O2-C3-N4-H22 33°; O2-C3-O5-C6 52°; C3-O5-C6-C7 155°; O5-C6-C7-N8 -64°; hydrogen bond N18-H···O5 2.26 Å | 0.00
- 2: C1-O2-C3-N4 -168°; O2-C3-N4-H22 46°; O2-C3-O5-C6 54°; C3-O5-C6-C7 -104°; O5-C6-C7-N8 -50°; hydrogen bond N18-H···O5 2.24 Å | 0.10
- 3: C1-O2-C3-N4 -53°; O2-C3-N4-H22 158°; O2-C3-O5-C6 -59°; C3-O5-C6-C7 -152°; O5-C6-C7-N8 58°; hydrogen bond N18-H···O11 1.97 Å | 1.21
- 4: C1-O2-C3-N4 -71°; O2-C3-N4-H22 173°; O2-C3-O5-C6 171°; C3-O5-C6-C7 151°; O5-C6-C7-N8 49°; hydrogen bond N18-H···O11 2.03 Å | 1.87
- 5: C1-O2-C3-N4 180°; O2-C3-N4-H22 -172°; O2-C3-O5-C6 167°; C3-O5-C6-C7 -99°; O5-C6-C7-N8 166°; hydrogen bond N4-H···O11 2.19 Å | 2.33

**CC(=O)Nc1n[nH]nc1/N=N/c1nc(C)nn1CNc1ncns1**

- 1: C1-C2-N4-C5 -2°; C2-N4-C5-N6 -16°; N8-C9-N10-N11 174°; N10-N11-C12-N13 -4°; N16-N17-C18-N19 -69°; hydrogen bond N4-H···N11 2.28 Å; hydrogen bond N4-H···N21 2.18 Å | 0.00
- 2: C1-C2-N4-C5 -175°; C2-N4-C5-N6 -27°; N8-C9-N10-N11 177°; N10-N11-C12-N13 -4°; N16-N17-C18-N19 -70°; hydrogen bond N4-H···N21 2.21 Å | 1.11
- 3: C1-C2-N4-C5 1°; C2-N4-C5-N6 -3°; N8-C9-N10-N11 1°; N10-N11-C12-N13 10°; N16-N17-C18-N19 -69° | 4.30
- 4: C1-C2-N4-C5 180°; C2-N4-C5-N6 -1°; N8-C9-N10-N11 2°; N10-N11-C12-N13 0°; N16-N17-C18-N19 133° | 6.44
- 5: C1-C2-N4-C5 0°; C2-N4-C5-N6 0°; N8-C9-N10-N11 1°; N10-N11-C12-N13 3°; N16-N17-C18-N19 -61° | 6.74